Enthalpies of isomers of C7H16SSi (calculated, isolated molecules, 298.15 K, ±1.7 kJ/mol)

| isomer | enthalpy above the lowest of these (kJ/mol) |
| --- | --- |
| C[Si](C)(C)[C@H]1CCSC1 | 6.7 |
| C[Si](C)(C)[C@H]1CCCS1 | 0.0 |
| CS[C@H]1C[C@@H]1[Si](C)(C)C | 95.4 |
| C=CCSC[Si](C)(C)C | 71.7 |
| C[Si](C)(C)[C@H]1CC[C@@H]1S | 85.5 |
| CS[C@@H]1CC[C@@H]([SiH3])CC1 | 124.2 |